Bonds broken and formed, computed (isolated molecules, 298.15 K, bond dissociation enthalpies in kJ/mol, ±2 kJ/mol)

O=P(O)(O)CC(F)F + hydrogen peroxide (OO) → O=P(O)(O)CO + OC(F)F: ΔH -243 kJ/mol
  broken: C-C in O=P(O)(O)CC(F)F 395, O-O in hydrogen peroxide (OO) 210
  formed: C-O in O=P(O)(O)CO 380, C-O in OC(F)F 468

O=P(O)(O)CCO + hydrogen chloride (Cl) → O=P(O)(O)CCCl + water (O): ΔH -14 kJ/mol
  broken: C-O in O=P(O)(O)CCO 401, Cl-H in hydrogen chloride (Cl) 431
  formed: C-Cl in O=P(O)(O)CCCl 350, O-H in water (O) 496